Bond strengths of N#CCOCc1ccco1, calculated (isolated molecules, 298.15 K, machine-learned potential, ±0.5 kcal/mol):

bond,radicals formed,bond dissociation enthalpy (kcal/mol)
C-C,[C]#N + [CH2]OCc1ccco1,115.0
C-O,[CH2]C#N + [O]Cc1ccco1,76.9
C-O,N#CC[O] + [CH2]c1ccco1,72.5
C-C,[CH2]OCC#N + [c]1ccco1,110.1
C-H,N#C[CH]OCc1ccco1 + hydrogen atom ([H]),87.3
C-H,N#CCO[CH]c1ccco1 + hydrogen atom ([H]),87.4
C-H,N#CCOCc1[c]cco1 + hydrogen atom ([H]),120.5
C-H,N#CCOCc1c[c]co1 + hydrogen atom ([H]),120.2
C-H,N#CCOCc1cc[c]o1 + hydrogen atom ([H]),119.9